Binding of pairs of molecules (calculated, isolated molecules, best geometry found, against the relaxed molecules far apart, ±0.4 kJ/mol)

pair: binding energy (kJ/mol) | closest contact
ethanol, CCO with ethane, CC: 7 | H···H 2.32 Å
toluene, Cc1ccccc1 with butane, CCCC: 13 | H···H 2.54 Å
benzene, c1ccccc1 with fluorobenzene, Fc1ccccc1: 14 | H···F 3.17 Å
C=CCSC#N with ethylene, C=C: 14 | H···H 2.73 Å
C=CC(=C)Cl with chloroform, ClC(Cl)Cl: 16 | H···H 2.55 Å
chloromethane, CCl with nitromethane, C[N+](=O)[O-]: 19 | H···O 2.53 Å
CC(=O)OCCl with acetonitrile, CC#N: 20 | O···H 2.91 Å
N[C@@H](O)CBr with pyrrole, c1cc[nH]c1: 21 | O···H 2.00 Å
S=CBr with trimethylamine, CN(C)C: 23 | H···N 2.14 Å
C=NC with methanol, CO: 30 | N···H 1.94 Å
O[C@@H](S)CF with aniline, Nc1ccccc1: 30 | O···H 2.19 Å
CN(C)CF with hydrogen chloride, Cl: 36 | N···H 1.66 Å